**Bond dissociation enthalpy by substituent, computed (gas phase, 298.15 K, ±0.6 kcal/mol)**

substituent      molecule                          product                                   bond dissociation enthalpy (kcal/mol)
ethyl            CCc1ccc2nc(C(=O)O)[nH]c2c1        CCc1c[c]c2nc(C(=O)O)[nH]c2c1 + [H]        114.7
vinyl            C=Cc1ccc2nc(C(=O)O)[nH]c2c1       C=Cc1c[c]c2nc(C(=O)O)[nH]c2c1 + [H]       114.8
methoxy          COc1ccc2nc(C(=O)O)[nH]c2c1        COc1c[c]c2nc(C(=O)O)[nH]c2c1 + [H]        114.9
H                O=C(O)c1nc2ccccc2[nH]1            O=C(O)c1nc2[c]cccc2[nH]1 + [H]            114.9
acetyl           CC(=O)c1ccc2nc(C(=O)O)[nH]c2c1    CC(=O)c1c[c]c2nc(C(=O)O)[nH]c2c1 + [H]    115.1
carbamoyl        NC(=O)c1ccc2nc(C(=O)O)[nH]c2c1    NC(=O)c1c[c]c2nc(C(=O)O)[nH]c2c1 + [H]    115.1
bromo            O=C(O)c1nc2ccc(Br)cc2[nH]1        O=C(O)c1nc2[c]cc(Br)cc2[nH]1 + [H]        115.1
trifluoromethyl  O=C(O)c1nc2ccc(C(F)(F)F)cc2[nH]1  O=C(O)c1nc2[c]cc(C(F)(F)F)cc2[nH]1 + [H]  115.5